Distorted molecules: calculated positions (Å) and forces (eV/Å, ±0.009); atoms in the order of the SMILES, hydrogens last

C=C[C@H](S)OC/C=C/C(F)F:

Energy above the relaxed shape: 1.419 eV

atom x y z Fx Fy Fz
C1 2.917 1.796 0.583 2.027 6.668 -2.309
C2 2.601 0.598 0.808 -4.642 -3.169 -0.931
C3 1.317 -0.004 0.099 3.791 -0.981 0.269
S4 2.030 -1.627 -0.686 -3.037 -1.086 1.850
O5 0.820 0.830 -0.864 -0.651 -0.428 0.709
C6 -0.425 0.304 -1.397 1.653 0.688 -0.210
C7 -1.501 0.324 -0.432 -1.519 -4.808 0.823
C8 -2.151 -0.856 -0.137 0.312 0.223 -0.055
C9 -3.311 -1.015 0.880 3.661 0.843 -0.795
F10 -2.976 -1.880 1.843 0.057 -1.463 0.075
F11 -3.412 0.123 1.524 -0.916 2.296 0.757
H12 2.428 2.467 -0.251 0.871 -1.596 1.838
H13 3.798 2.272 1.086 -0.963 -0.474 -0.415
H14 2.992 0.050 1.596 0.769 -1.231 1.062
H15 0.637 -0.405 0.848 -0.343 0.192 -0.175
H16 2.995 -1.138 -1.308 2.244 1.518 -1.356
H17 -0.217 -0.665 -1.850 -0.263 0.033 0.027
H18 -0.617 1.052 -2.108 -0.436 0.626 -1.506
H19 -1.718 1.160 0.125 -0.524 2.012 0.856
H20 -1.835 -1.819 -0.596 -0.234 0.889 0.125
H21 -4.206 -1.258 0.417 -1.855 -0.749 -0.638

COC[C@@H]1CC[C@H](c2cccs2)CC1:

Energy above the relaxed shape: 0.157 eV

atom x y z Fx Fy Fz
C1 2.509 -0.357 3.580 0.036 -0.031 -0.017
O2 2.544 0.292 2.332 -0.009 0.004 -0.009
C3 2.022 -0.527 1.307 0.016 -0.022 0.031
C4 2.069 0.236 -0.004 -0.003 -0.012 -0.006
C5 1.217 1.506 0.036 -0.074 0.099 0.009
C6 -0.279 1.204 0.045 -1.173 1.974 -0.042
C7 -0.682 0.335 -1.151 -0.067 0.129 -0.039
C8 -2.154 0.064 -1.187 0.005 -0.019 0.008
C9 -3.060 0.441 -2.139 0.036 0.011 -0.012
C10 -4.387 0.015 -1.858 -0.021 0.003 -0.006
C11 -4.471 -0.684 -0.690 -0.005 -0.021 0.023
S12 -2.939 -0.824 0.068 -0.010 0.006 -0.011
C13 0.146 -0.953 -1.171 0.002 -0.024 0.023
C14 1.642 -0.651 -1.174 0.022 -0.022 -0.034
H15 2.930 0.324 4.314 -0.002 0.011 0.006
H16 1.483 -0.608 3.867 -0.022 -0.001 0.004
H17 3.100 -1.278 3.564 -0.010 0.018 0.001
H18 0.999 -0.828 1.565 -0.007 -0.003 0.001
H19 2.620 -1.445 1.223 -0.002 0.010 -0.004
H20 3.112 0.527 -0.151 -0.004 0.009 0.002
H21 1.448 2.106 -0.848 0.006 -0.003 0.001
H22 1.487 2.100 0.909 0.002 -0.005 -0.009
H23 -0.557 0.688 0.969 -0.052 0.088 -0.011
H24 -0.909 2.226 0.028 1.346 -2.213 0.049
H25 -0.451 0.896 -2.064 -0.004 -0.012 0.013
H26 -2.778 1.009 -3.015 -0.004 -0.005 0.006
H27 -5.237 0.216 -2.492 -0.004 -0.001 0.001
H28 -5.342 -1.124 -0.235 0.014 0.011 -0.006
H29 -0.120 -1.559 -0.300 0.003 0.001 -0.003
H30 -0.123 -1.543 -2.050 0.002 0.012 0.011
H31 2.213 -1.583 -1.170 -0.015 0.021 0.000
H32 1.891 -0.135 -2.107 0.000 -0.011 0.020

C#CC[C@H]1C=CCC[C@H]1O:

Energy above the relaxed shape: 0.284 eV

atom x y z Fx Fy Fz
C1 2.601 -1.884 -1.871 -0.026 -0.005 -0.005
C2 1.447 -1.801 -1.528 0.004 0.095 0.033
C3 0.069 -1.653 -1.062 0.118 -0.730 0.545
C4 -0.306 -0.247 -0.667 0.171 2.390 -4.235
C5 -1.690 -0.151 -0.176 -0.448 -0.315 0.845
C6 -2.028 0.587 0.883 -0.159 0.053 0.046
C7 -1.061 1.489 1.588 0.007 -0.053 0.048
C8 0.161 1.772 0.722 -0.027 -0.009 -0.048
C9 0.726 0.487 0.147 0.105 -0.228 0.746
O10 1.088 -0.339 1.251 0.330 0.038 0.414
H11 3.609 -1.972 -2.193 -0.010 -0.005 0.003
H12 -0.067 -2.245 -0.156 0.088 -0.374 -0.061
H13 -0.613 -2.054 -1.812 -0.042 0.131 0.038
H14 -0.300 0.350 -1.712 -0.037 -1.018 1.846
H15 -2.437 -0.784 -0.645 0.059 0.028 -0.033
H16 -3.040 0.531 1.265 -0.040 0.103 -0.065
H17 -1.555 2.425 1.856 0.000 -0.014 -0.012
H18 -0.749 1.022 2.525 0.014 0.006 0.016
H19 0.935 2.276 1.300 0.008 -0.011 -0.013
H20 -0.119 2.424 -0.108 -0.010 0.002 -0.004
H21 1.617 0.707 -0.445 -0.123 -0.080 -0.105
H22 1.712 -0.995 0.933 0.016 -0.006 0.006

CC(=O)C/N=C/OC(F)(F)F:

Energy above the relaxed shape: 1.381 eV

atom x y z Fx Fy Fz
C1 2.292 -0.310 -0.568 -3.862 0.723 -0.217
C2 1.389 -1.539 -0.633 -0.848 3.021 1.445
O3 1.639 -2.461 -1.299 0.976 -3.330 -2.288
C4 0.094 -1.593 0.209 -1.302 2.443 -2.974
N5 -0.479 -0.198 0.381 7.190 -2.402 2.177
C6 -1.590 0.001 0.064 -7.505 0.387 -2.712
O7 -2.302 1.195 0.141 1.676 -0.146 0.205
C8 -1.558 2.276 0.623 -5.363 -4.225 5.365
F9 -2.467 3.197 0.688 0.075 1.812 0.124
F10 -0.580 2.531 -0.023 4.928 2.022 -3.352
F11 -1.164 1.961 1.955 -0.514 0.948 -1.897
H12 1.675 0.547 -1.011 0.879 -0.966 0.823
H13 2.434 -0.136 0.467 0.542 0.662 0.905
H14 3.139 -0.432 -1.142 1.845 -0.467 -0.909
H15 0.407 -1.968 1.111 0.244 -0.831 2.420
H16 -0.637 -2.264 -0.319 0.746 0.458 0.609
H17 -2.305 -0.689 -0.414 0.294 -0.110 0.275

CC/C=C(\O)Cc1ccc(OC)cc1:

Energy above the relaxed shape: 7.873 eV

atom x y z Fx Fy Fz
C1 4.402 -1.017 1.078 4.770 -4.214 0.437
C2 3.789 -1.546 -0.199 1.240 1.300 -0.224
C3 2.894 -0.502 -0.781 13.523 2.823 0.937
C4 1.736 -0.650 -0.974 -14.776 -2.869 -2.229
O5 1.044 -1.924 -0.697 -1.833 2.702 -0.094
C6 0.714 0.306 -1.566 2.214 3.303 -1.708
C7 -0.511 0.673 -0.726 0.848 -6.117 -10.162
C8 -0.384 1.159 0.412 1.572 4.517 9.743
C9 -1.500 1.406 1.194 2.874 1.150 2.385
C10 -2.690 1.025 0.629 0.282 12.672 28.064
O11 -3.760 1.221 1.712 -1.065 -1.016 -3.582
C12 -5.191 0.844 1.189 2.743 0.883 2.014
C13 -2.807 0.531 -0.342 -4.330 -13.840 -26.294
C14 -1.703 0.163 -1.202 -1.379 1.778 -0.911
H15 5.285 -1.898 1.557 -2.811 1.942 -1.253
H16 3.791 -0.828 1.879 -1.835 0.358 1.588
H17 5.155 -0.268 1.042 0.095 1.275 -0.849
H18 4.536 -1.891 -0.913 0.519 0.787 -0.149
H19 3.318 -2.460 -0.078 -1.605 -1.456 0.899
H20 3.477 0.461 -1.122 -1.542 -1.762 0.805
H21 0.044 -1.609 -0.685 2.964 -1.300 0.063
H22 0.440 0.094 -2.643 0.077 -0.493 1.338
H23 1.339 1.291 -1.749 -1.126 -1.495 0.540
H24 0.621 1.384 0.829 -0.754 -0.065 -0.349
H25 -1.344 1.817 2.263 -0.773 -0.756 -2.047
H26 -5.234 -0.213 0.931 -0.130 -0.008 0.545
H27 -5.772 1.203 2.058 0.011 -0.716 -0.733
H28 -5.409 1.407 0.312 -0.161 0.664 -0.589
H29 -3.803 0.226 -0.667 0.191 -0.077 -0.243
H30 -1.844 -0.112 -2.306 0.197 0.031 2.054

CC(=O)CSCc1ccccc1:

Energy above the relaxed shape: 1.739 eV

atom x y z Fx Fy Fz
C1 -0.724 3.428 -1.875 3.724 2.546 1.217
C2 -0.010 2.286 -1.136 -8.631 -1.134 -8.559
O3 0.803 2.400 -0.395 8.298 1.395 7.728
C4 -0.532 0.915 -1.576 3.208 -1.226 -0.073
S5 -1.908 0.444 -0.663 -1.981 -0.433 0.640
C6 -1.165 0.266 0.961 -1.662 1.406 1.886
C7 -0.251 -0.866 1.082 2.400 -0.688 -0.061
C8 -0.703 -2.191 1.112 0.597 -1.131 -1.213
C9 0.247 -3.274 1.061 -0.029 3.429 0.460
C10 1.646 -3.018 1.103 -4.774 -1.338 0.055
C11 2.015 -1.753 1.140 0.590 3.063 -0.214
C12 1.161 -0.650 1.082 -1.068 1.026 0.444
H13 -0.322 3.485 -2.905 -0.497 -0.280 0.407
H14 -1.758 3.323 -1.832 -1.751 -0.042 -0.115
H15 -0.330 4.430 -1.360 -1.228 -2.006 -1.034
H16 0.325 0.162 -1.370 -1.223 1.044 -0.453
H17 -0.782 0.855 -2.627 -0.091 0.184 -0.193
H18 -2.057 0.104 1.676 1.208 0.370 -1.150
H19 -0.696 1.250 1.249 -0.360 -1.098 -0.196
H20 -1.790 -2.359 0.912 1.024 -0.123 0.577
H21 -0.123 -4.226 1.035 -0.788 -2.341 -0.096
H22 2.300 -3.805 1.162 1.557 -1.656 -0.032
H23 3.038 -1.601 1.155 1.929 0.756 0.115
H24 1.545 0.423 1.101 -0.453 -1.723 -0.136

C=Cc1cccc(CC(F)F)c1:

Energy above the relaxed shape: 5.370 eV

atom x y z Fx Fy Fz
C1 2.715 1.621 1.221 -2.769 5.909 5.641
C2 2.728 0.642 0.437 0.734 -4.391 -4.408
C3 1.609 -0.087 -0.244 -2.988 8.611 11.007
C4 1.647 -0.920 -1.103 1.994 -10.284 -10.186
C5 0.430 -1.677 -1.623 5.298 0.295 -1.300
C6 -0.763 -1.478 -1.166 -2.258 3.039 4.494
C7 -0.932 -0.489 0.085 2.135 -1.696 -4.261
C8 -2.373 -0.252 0.595 8.602 -6.309 1.355
C9 -2.830 0.869 0.167 -3.085 9.395 -8.131
F10 -4.101 1.023 0.476 -2.082 0.615 0.942
F11 -2.155 2.007 0.621 -0.459 -1.210 -0.092
C12 0.261 0.118 0.387 -1.083 2.070 3.261
H13 3.616 2.158 1.568 -0.551 -0.667 -0.272
H14 1.687 2.063 1.767 2.780 -1.133 -1.820
H15 3.726 0.319 0.134 -0.200 -0.133 -0.305
H16 2.717 -1.261 -1.504 -2.481 0.680 0.466
H17 0.706 -2.352 -2.442 -0.592 0.141 0.354
H18 -1.630 -1.973 -1.478 -1.017 -0.737 -0.643
H19 -2.766 -1.138 0.366 -2.750 -2.832 -1.051
H20 -2.184 -0.225 1.564 0.013 0.101 4.882
H21 -2.819 0.926 -1.056 0.290 0.159 2.731
H22 0.180 0.833 1.373 0.467 -1.623 -2.667